Calculated positions (pm), displacements from the relaxed shape (pm), forces (nN, ±0.014) and work on the way back, half of force times distance (zJ), distorted molecules. Atoms in the order of the SMILES, hydrogens last

**C#CCCOC(=N)CNC(C)=O**

C1: at (63.0, 243.4, 152.8); moved by (-1.9, 2.9, 0.1); force (0.296, -0.852, -4.343); work (2)
C2: at (70.1, 223.8, 30.8); moved by (-0.6, 1.0, -2.7); force (-0.309, 1.065, 5.736); work (7)
C3: at (79.4, 200.5, -110.9); moved by (-0.1, 0.6, -0.3); force (-0.641, 0.296, -1.255); work (0)
C4: at (185.9, 100.0, -147.3); moved by (-3.0, -0.2, -0.5); force (2.889, 0.109, -0.175); work (4)
O5: at (171.0, -24.0, -76.2); moved by (0.1, -1.3, 0.2); force (-1.030, -0.304, -1.032); work (0)
C6: at (67.8, -105.8, -120.4); moved by (-2.1, -4.0, -1.3); force (2.502, 1.580, 2.272); work (7)
N7: at (8.3, -78.2, -226.7); moved by (-0.3, 2.2, 1.1); force (-1.719, -1.187, -1.177); work (2)
C8: at (41.6, -208.3, -12.2); moved by (1.5, -3.0, 1.5); force (-1.816, 1.463, -0.036); work (4)
N9: at (-28.8, -137.5, 100.0); moved by (1.1, 5.2, 3.1); force (-0.243, -4.570, -4.764); work (19)
C10: at (-162.5, -121.6, 87.6); moved by (2.0, -0.1, 0.9); force (-1.528, 1.135, 0.303); work (1)
C11: at (-224.5, -38.7, 195.7); moved by (1.1, -0.5, -0.6); force (-1.413, 1.407, 0.550); work (1)
O12: at (-232.8, -168.7, -1.1); moved by (-1.7, 1.7, 1.7); force (1.415, -0.268, 0.272); work (1)
H13: at (58.5, 258.1, 258.3); moved by (-2.1, -0.8, 1.2); force (-0.019, 0.061, -0.222); work (0)
H14: at (-16.6, 162.5, -148.2); moved by (-0.7, -0.5, 0.1); force (0.240, 0.249, 0.080); work (0)
H15: at (100.3, 295.0, -164.4); moved by (-0.1, 0.8, -3.1); force (-0.122, -0.633, 0.385); work (1)
H16: at (187.0, 87.6, -257.2); moved by (-1.4, 5.7, -3.2); force (-0.191, -0.485, 0.948); work (3)
H17: at (288.8, 135.3, -116.7); moved by (2.5, -1.0, -1.7); force (-1.882, -0.444, -0.376); work (2)
H18: at (-66.9, -147.0, -239.5); moved by (-1.1, 1.5, -0.7); force (0.328, 0.584, -0.181); work (0)
H19: at (-24.2, -284.8, -53.7); moved by (-0.6, -1.7, 0.6); force (0.101, 0.062, 0.621); work (0)
H20: at (134.3, -249.6, 22.6); moved by (1.4, -1.0, -0.4); force (0.513, -0.285, 0.363); work (0)
H21: at (26.9, -80.5, 154.4); moved by (3.9, -1.0, -0.2); force (1.376, 2.254, 2.051); work (-1)
H22: at (-289.3, -102.1, 255.9); moved by (-0.8, 0.4, -1.8); force (0.106, -0.269, 0.035); work (0)
H23: at (-152.7, 9.0, 263.2); moved by (-1.4, -0.8, 3.8); force (-0.158, -0.041, -0.406); work (1)
H24: at (-293.6, 37.6, 151.9); moved by (-4.5, 0.3, 1.0); force (1.306, -0.925, 0.353); work (3)

Sum of the work: 56 zJ. Energy above the relaxed shape: 57 zJ

**N#C[C@@H]1C[C@H]1/C=C\C(=O)O**

N1: at (-337.6, 186.7, 109.5); moved by (1.0, 1.5, 2.4); force (-4.385, 2.715, -0.882); work (1)
C2: at (-242.6, 128.8, 130.1); moved by (-1.2, 2.9, 1.8); force (4.678, -2.858, 0.715); work (6)
C3: at (-121.4, 54.4, 153.7); moved by (-1.3, 1.0, -1.0); force (0.575, -1.885, 0.474); work (2)
C4: at (8.3, 125.9, 167.8); moved by (-0.9, -3.0, 1.9); force (-1.313, 2.673, -2.778); work (6)
C5: at (-15.4, 43.1, 37.3); moved by (0.7, -2.0, -6.3); force (-1.179, 1.120, 6.503); work (22)
C6: at (54.9, -79.7, 29.0); moved by (-0.8, 2.6, -2.2); force (1.239, -3.289, 1.830); work (7)
C7: at (101.9, -139.8, -80.2); moved by (-0.9, -0.7, 0.3); force (-0.495, 0.639, -1.848); work (0)
C8: at (86.3, -81.2, -216.7); moved by (-4.2, -0.2, -1.3); force (0.905, 0.868, 0.018); work (2)
O9: at (42.1, 28.2, -245.5); moved by (0.8, 3.1, -0.5); force (-0.098, -1.044, 0.449); work (2)
O10: at (140.5, -161.9, -310.4); moved by (-3.2, 2.0, -2.6); force (-0.190, -0.576, 0.353); work (1)
H11: at (-135.3, -35.7, 217.8); moved by (-2.7, -1.6, 1.1); force (0.137, 1.274, -1.175); work (2)
H12: at (79.0, 91.4, 238.9); moved by (-1.3, -1.0, 0.4); force (0.701, -0.511, 0.622); work (0)
H13: at (2.6, 237.4, 153.6); moved by (-2.8, 1.5, -0.2); force (0.352, -2.217, 0.368); work (2)
H14: at (-40.5, 95.8, -46.5); moved by (-1.3, -1.5, 1.1); force (-0.590, 1.834, -3.104); work (3)
H15: at (74.4, -136.7, 124.4); moved by (2.0, -1.2, 0.0); force (-0.527, 1.396, -1.466); work (1)
H16: at (152.2, -234.0, -73.2); moved by (-1.9, 0.0, 1.6); force (0.266, -0.395, -0.082); work (0)
H17: at (129.3, -119.0, -395.9); moved by (-3.1, 0.9, -2.9); force (-0.078, 0.256, 0.003); work (0)

Sum of the work: 57 zJ. Energy above the relaxed shape: 57 zJ

**CC(=O)OCO/C=C/C(C)(C)C**

C1: at (263.8, 169.8, -291.2); moved by (1.2, 5.2, -6.8); force (-1.233, -6.201, 7.518); work (42)
C2: at (202.9, 242.2, -171.0); moved by (0.0, 0.0, 0.0); force (0.421, 0.341, -1.410); work (0)
O3: at (176.7, 359.2, -171.9); moved by (0.0, 0.0, 0.0); force (-0.156, 0.212, 0.322); work (0)
O4: at (182.7, 161.1, -63.7); moved by (0.0, 0.0, 0.0); force (0.294, -0.202, -0.580); work (0)
C5: at (119.9, 222.4, 48.2); moved by (0.0, 0.0, 0.0); force (-0.042, 0.084, 0.014); work (0)
O6: at (-18.4, 225.7, 35.1); moved by (0.0, 0.0, 0.0); force (0.027, -0.002, -0.009); work (0)
C7: at (-85.4, 107.1, 50.6); moved by (0.0, 0.0, 0.0); force (-0.016, -0.030, 0.001); work (0)
C8: at (-33.0, -15.1, 59.6); moved by (0.0, 0.0, 0.0); force (-0.064, 0.018, 0.005); work (0)
C9: at (-112.9, -141.5, 79.8); moved by (0.0, 0.0, 0.0); force (0.023, -0.011, -0.012); work (0)
C10: at (-263.1, -116.1, 86.5); moved by (0.0, 0.0, 0.0); force (0.024, 0.018, -0.005); work (0)
C11: at (-67.1, -207.4, 210.3); moved by (0.0, 0.0, 0.0); force (0.015, 0.040, -0.018); work (0)
C12: at (-83.1, -236.4, -36.7); moved by (0.0, 0.0, 0.0); force (-0.015, 0.006, -0.007); work (0)
H13: at (357.4, 121.3, -253.1); moved by (0.0, 0.0, 0.0); force (-0.914, 0.880, -0.952); work (0)
H14: at (277.6, 230.5, -369.2); moved by (0.0, 0.0, 0.0); force (0.778, 3.621, -4.535); work (0)
H15: at (196.2, 82.8, -311.3); moved by (0.0, 0.0, 0.0); force (0.832, 1.290, -0.328); work (0)
H16: at (152.2, 325.5, 56.4); moved by (0.0, 0.0, 0.0); force (0.005, -0.002, -0.007); work (0)
H17: at (149.5, 162.3, 134.1); moved by (0.0, 0.0, 0.0); force (0.005, -0.009, -0.034); work (0)
H18: at (-191.6, 126.1, 54.4); moved by (0.0, 0.0, 0.0); force (0.017, -0.003, 0.000); work (0)
H19: at (74.0, -28.9, 50.5); moved by (0.0, 0.0, 0.0); force (0.022, -0.002, -0.002); work (0)
H20: at (-315.6, -210.5, 101.1); moved by (0.0, 0.0, 0.0); force (-0.005, -0.013, 0.002); work (0)
H21: at (-288.6, -50.3, 169.6); moved by (0.0, 0.0, 0.0); force (-0.011, -0.001, 0.009); work (0)
H22: at (-299.9, -71.2, -5.8); moved by (0.0, 0.0, 0.0); force (-0.004, 0.000, 0.000); work (0)
H23: at (40.3, -226.2, 208.6); moved by (0.0, 0.0, 0.0); force (0.013, -0.006, 0.001); work (0)
H24: at (-118.0, -302.8, 224.7); moved by (0.0, 0.0, 0.0); force (-0.023, -0.030, 0.009); work (0)
H25: at (-89.0, -143.2, 295.6); moved by (0.0, 0.0, 0.0); force (-0.004, 0.001, 0.010); work (0)
H26: at (-134.7, -331.5, -22.7); moved by (0.0, 0.0, 0.0); force (0.007, 0.004, 0.001); work (0)
H27: at (23.9, -256.6, -43.9); moved by (0.0, 0.0, 0.0); force (0.005, -0.004, 0.004); work (0)
H28: at (-115.8, -193.0, -131.2); moved by (0.0, 0.0, 0.0); force (-0.001, 0.002, 0.004); work (0)

Sum of the work: 42 zJ. Energy above the relaxed shape: 40 zJ

**CO[C@@](O)(C#N)CCN**

C1: at (-227.5, -72.5, -96.6); moved by (-0.6, 1.7, -0.5); force (0.502, 0.960, 2.580); work (0)
O2: at (-98.5, -3.4, -88.2); moved by (6.1, -1.9, 3.9); force (-4.450, 0.682, -2.413); work (19)
C3: at (2.2, -70.8, -32.9); moved by (1.5, -0.7, -2.9); force (2.402, -2.670, 0.817); work (-2)
O4: at (-29.1, -114.1, 98.4); moved by (1.0, -3.5, -0.9); force (0.089, -2.726, -3.273); work (-6)
C5: at (40.9, -197.8, -114.0); moved by (9.8, -3.7, -6.6); force (-4.432, 20.836, 13.501); work (105)
N6: at (52.6, -288.1, -169.1); moved by (-4.4, -1.3, 2.3); force (3.018, -19.520, -12.167); work (8)
C7: at (120.1, 23.3, -40.1); moved by (-1.5, -0.2, -4.0); force (-1.632, 2.304, 4.439); work (8)
C8: at (96.4, 157.6, 36.5); moved by (-1.9, 4.8, -4.1); force (5.116, -3.508, 3.183); work (20)
N9: at (79.9, 127.4, 186.1); moved by (-2.2, 2.8, 1.9); force (5.580, -7.108, -5.028); work (21)
H10: at (-298.5, -2.1, -143.0); moved by (-0.4, 8.1, 4.1); force (0.894, -0.707, 0.030); work (3)
H11: at (-261.5, -93.5, 8.6); moved by (0.4, 3.2, 4.3); force (0.440, 0.176, -1.723); work (3)
H12: at (-216.5, -166.3, -150.0); moved by (-1.7, 0.8, 2.3); force (-0.092, 0.051, -0.388); work (0)
H13: at (-10.9, -39.2, 150.8); moved by (-1.6, -5.1, -6.0); force (0.666, 2.804, 2.457); work (15)
H14: at (145.8, 43.5, -137.0); moved by (3.9, -2.5, 3.6); force (0.531, 0.797, -4.156); work (7)
H15: at (203.1, -21.3, 3.8); moved by (-4.7, 8.7, -0.3); force (2.429, -1.708, 1.298); work (13)
H16: at (183.8, 225.5, 19.7); moved by (3.3, 3.8, -0.4); force (-1.439, -0.689, -0.121); work (4)
H17: at (8.0, 195.6, 6.8); moved by (1.6, -3.4, 1.6); force (-4.290, 2.651, -1.752); work (9)
H18: at (49.8, 202.3, 230.5); moved by (3.3, -3.5, -2.1); force (-2.931, 6.936, 3.917); work (21)
H19: at (174.5, 105.2, 227.9); moved by (2.9, 2.9, 1.9); force (-2.405, 0.435, -1.198); work (4)

Sum of the work: 253 zJ. Energy above the relaxed shape: 248 zJ